Computed isomers (gas phase, 298.15 K, ±1.2 kJ/mol):

C13H13F3:

{"isomer": "C=CC/C=C\\Cc1ccc(C(F)(F)F)cc1", "relative_enthalpy_kj_per_mol": 3}
{"isomer": "C=CC/C=C/Cc1ccc(C(F)(F)F)cc1", "relative_enthalpy_kj_per_mol": 0}

C14H22N3O3P:

{"isomer": "CC(=O)n1nc(N(C)[C@H](/C=C\\CCO)P(C)C)cc1C=O", "relative_enthalpy_kj_per_mol": 5}
{"isomer": "CC(=O)n1nc(N(C)[C@H](/C=C/CCO)P(C)C)cc1C=O", "relative_enthalpy_kj_per_mol": 0}